Conformers, computed (isolated molecules, atoms numbered as in the SMILES, hydrogens last, ±0.1 kcal/mol)

CCc1nncc(O)c1C(C)(C)SC

conformer	shape	ΔE (kcal/mol)
1	C1-C2-C3-N4 89°; C6-C7-O8-H21 159°; C7-C9-C10-C11 173°; C9-C10-S13-C14 50°	0.00
2	C1-C2-C3-N4 -89°; C6-C7-O8-H21 158°; C7-C9-C10-C11 177°; C9-C10-S13-C14 53°	0.46
3	C1-C2-C3-N4 -7°; C6-C7-O8-H21 159°; C7-C9-C10-C11 175°; C9-C10-S13-C14 50°	1.08
4	C1-C2-C3-N4 -76°; C6-C7-O8-H21 171°; C7-C9-C10-C11 144°; C9-C10-S13-C14 60°	1.39

CCc1nncc2nc(N(C)C)c(O)cc12

conformer	shape	ΔE (kcal/mol)
1	C1-C2-C3-N4 -100°; N8-C9-N10-C11 -20°; C9-C13-O14-H29 -13°	0.00
2	C1-C2-C3-N4 -98°; N8-C9-N10-C11 -107°; C9-C13-O14-H29 13°	0.01
3	C1-C2-C3-N4 2°; N8-C9-N10-C11 -106°; C9-C13-O14-H29 13°	0.30

CCc1nncc2ncnnc12

conformer	shape	ΔE (kcal/mol)
1	C1-C2-C3-N4 -99°	0.00
2	C1-C2-C3-N4 1°	0.43

19
CCc1nncc2ncnnc12 conformer 1, 0.00 kcal/mol
C 2.687 -0.033 -0.360
C 1.817 -0.727 0.688
C 0.506 -0.024 0.851
N 0.381 0.804 1.860
N -0.777 1.517 2.048
C -1.777 1.379 1.223
C -1.735 0.502 0.105
N -2.778 0.365 -0.740
C -2.560 -0.492 -1.711
N -1.432 -1.227 -1.932
N -0.427 -1.092 -1.116
C -0.561 -0.219 -0.085
H 2.198 -0.034 -1.332
H 2.883 0.998 -0.069
H 3.641 -0.547 -0.460
H 2.311 -0.721 1.657
H 1.637 -1.759 0.389
H -2.665 1.965 1.417
H -3.348 -0.656 -2.433

19
CCc1nncc2ncnnc12 conformer 2, 0.43 kcal/mol
C -2.662 -1.269 1.016
C -1.583 -1.071 -0.033
C -0.488 -0.135 0.389
N -0.545 0.403 1.579
N 0.435 1.267 2.014
C 1.441 1.561 1.242
C 1.589 1.023 -0.067
N 2.638 1.334 -0.855
C 2.608 0.743 -2.029
N 1.658 -0.113 -2.502
N 0.647 -0.411 -1.737
C 0.597 0.153 -0.505
H -2.247 -1.677 1.934
H -3.141 -0.327 1.268
H -3.418 -1.956 0.639
H -1.120 -2.023 -0.302
H -2.007 -0.691 -0.964
H 2.183 2.245 1.633
H 3.415 0.942 -2.719